Computed conformers (gas phase, atoms numbered as in the SMILES, hydrogens last, machine-learned potential, ±0.4 kJ/mol):

C[C@H]([C@H]1CCc2nnsc21)n1cc(NC(=O)CC(F)F)cn1:

{"conformer": "1", "shape": "C1-C2-C3-C4 65°; C1-C2-N11-C12 -111°; C12-C13-N14-C15 0°; C13-N14-C15-O16 2°; N14-C15-C17-C18 41°", "energy_above_the_lowest_kj_per_mol": 0.00}
{"conformer": "2", "shape": "C1-C2-C3-C4 -178°; C1-C2-N11-C12 -135°; C12-C13-N14-C15 1°; C13-N14-C15-O16 -2°; N14-C15-C17-C18 -84°", "energy_above_the_lowest_kj_per_mol": 1.90}
{"conformer": "3", "shape": "C1-C2-C3-C4 -56°; C1-C2-N11-C12 20°; C12-C13-N14-C15 3°; C13-N14-C15-O16 -2°; N14-C15-C17-C18 -120°", "energy_above_the_lowest_kj_per_mol": 3.68}
{"conformer": "4", "shape": "C1-C2-C3-C4 -180°; C1-C2-N11-C12 -126°; C12-C13-N14-C15 0°; C13-N14-C15-O16 -1°; N14-C15-C17-C18 -119°", "energy_above_the_lowest_kj_per_mol": 5.16}
{"conformer": "5", "shape": "C1-C2-C3-C4 -65°; C1-C2-N11-C12 25°; C12-C13-N14-C15 5°; C13-N14-C15-O16 0°; N14-C15-C17-C18 126°", "energy_above_the_lowest_kj_per_mol": 6.54}

C[C@H]([C@@H]1CCc2nnsc21)n1cc(NC(=O)CC(F)F)cn1:

{"conformer": "1", "shape": "C1-C2-C3-C4 -75°; C1-C2-N11-C12 -151°; C12-C13-N14-C15 0°; C13-N14-C15-O16 3°; N14-C15-C17-C18 116°", "energy_above_the_lowest_kj_per_mol": 0.00}
{"conformer": "2", "shape": "C1-C2-C3-C4 -176°; C1-C2-N11-C12 -116°; C12-C13-N14-C15 0°; C13-N14-C15-O16 0°; N14-C15-C17-C18 123°", "energy_above_the_lowest_kj_per_mol": 0.41}
{"conformer": "3", "shape": "C1-C2-C3-C4 -73°; C1-C2-N11-C12 -149°; C12-C13-N14-C15 4°; C13-N14-C15-O16 0°; N14-C15-C17-C18 -63°", "energy_above_the_lowest_kj_per_mol": 0.86}
{"conformer": "4", "shape": "C1-C2-C3-C4 178°; C1-C2-N11-C12 -116°; C12-C13-N14-C15 3°; C13-N14-C15-O16 -2°; N14-C15-C17-C18 -79°", "energy_above_the_lowest_kj_per_mol": 2.90}
{"conformer": "5", "shape": "C1-C2-C3-C4 -176°; C1-C2-N11-C12 -114°; C12-C13-N14-C15 0°; C13-N14-C15-O16 -3°; N14-C15-C17-C18 -47°", "energy_above_the_lowest_kj_per_mol": 3.77}

C[C@H]([C@H]1CN1)[Si](C)(C)C:

{"conformer": "1", "shape": "C1-C2-C3-C4 82°; C1-C2-Si6-C7 62°", "energy_above_the_lowest_kj_per_mol": 0.00}
{"conformer": "2", "shape": "C1-C2-C3-C4 86°; C1-C2-Si6-C7 62°", "energy_above_the_lowest_kj_per_mol": 0.85}
{"conformer": "3", "shape": "C1-C2-C3-C4 -37°; C1-C2-Si6-C7 -177°", "energy_above_the_lowest_kj_per_mol": 5.88}
{"conformer": "4", "shape": "C1-C2-C3-C4 -141°; C1-C2-Si6-C7 -162°", "energy_above_the_lowest_kj_per_mol": 12.11}

C[C@H]([C@H]1CN[C@H]2OCO[C@H]12)n1cccc1:

{"conformer": "1", "shape": "C1-C2-C3-C4 175°; C1-C2-N11-C12 -135°", "energy_above_the_lowest_kj_per_mol": 0.00}
{"conformer": "2", "shape": "C1-C2-C3-C4 174°; C1-C2-N11-C12 -139°", "energy_above_the_lowest_kj_per_mol": 2.56}
{"conformer": "3", "shape": "C1-C2-C3-C4 66°; C1-C2-N11-C12 60°", "energy_above_the_lowest_kj_per_mol": 4.12}
{"conformer": "4", "shape": "C1-C2-C3-C4 -68°; C1-C2-N11-C12 35°", "energy_above_the_lowest_kj_per_mol": 4.20}
{"conformer": "5", "shape": "C1-C2-C3-C4 68°; C1-C2-N11-C12 -121°", "energy_above_the_lowest_kj_per_mol": 8.84}

C[C@H]([C@H]1CN[C@H]2OCO[C@@H]12)n1cccc1:

{"conformer": "1", "shape": "C1-C2-C3-C4 58°; C1-C2-N11-C12 -128°", "energy_above_the_lowest_kj_per_mol": 0.00}
{"conformer": "2", "shape": "C1-C2-C3-C4 59°; C1-C2-N11-C12 -133°", "energy_above_the_lowest_kj_per_mol": 8.26}
{"conformer": "3", "shape": "C1-C2-C3-C4 -166°; C1-C2-N11-C12 -139°", "energy_above_the_lowest_kj_per_mol": 13.15}
{"conformer": "4", "shape": "C1-C2-C3-C4 -36°; C1-C2-N11-C12 -131°", "energy_above_the_lowest_kj_per_mol": 13.51}

C[C@H]([C@H]1CN[C@@H]2OCO[C@H]12)n1cccc1:

{"conformer": "1", "shape": "C1-C2-C3-C4 75°; C1-C2-N11-C12 -121°", "energy_above_the_lowest_kj_per_mol": 0.00}
{"conformer": "2", "shape": "C1-C2-C3-C4 -180°; C1-C2-N11-C12 43°", "energy_above_the_lowest_kj_per_mol": 7.64}
{"conformer": "3", "shape": "C1-C2-C3-C4 -56°; C1-C2-N11-C12 -155°", "energy_above_the_lowest_kj_per_mol": 7.85}
{"conformer": "4", "shape": "C1-C2-C3-C4 61°; C1-C2-N11-C12 -113°", "energy_above_the_lowest_kj_per_mol": 11.11}
{"conformer": "5", "shape": "C1-C2-C3-C4 176°; C1-C2-N11-C12 -139°", "energy_above_the_lowest_kj_per_mol": 11.46}